Distorted molecules, calculated positions (Å), relaxed positions (Å), forces (kcal/mol/Å, ±0.2) and work on the way back, half of force times distance (kcal/mol). Atoms in the order of the SMILES, hydrogens last

C=C/C=C(/C=C)C(=O)C#N:

Positions:
C1 0.908 1.513 2.656
C2 1.053 1.103 1.387
C3 0.068 0.233 0.786
C4 0.038 -0.294 -0.466
C5 -1.159 -0.884 -0.705
C6 -2.361 -0.914 -0.550
C7 1.134 -0.073 -1.432
O8 2.099 0.643 -1.286
C9 1.017 -0.817 -2.710
N10 0.955 -1.392 -3.713
H11 0.058 1.202 3.250
H12 1.631 2.165 3.123
H13 1.901 1.418 0.799
H14 -0.755 -0.046 1.436
H15 -0.865 -1.964 -1.558
H16 -3.147 -1.579 -0.875
H17 -2.643 -0.063 0.055

Relaxed positions:
C1 0.908 1.513 2.656
C2 1.053 1.103 1.387
C3 0.068 0.233 0.786
C4 0.038 -0.294 -0.466
C5 -1.091 -1.133 -0.902
C6 -2.361 -0.914 -0.550
C7 1.134 -0.073 -1.432
O8 2.099 0.643 -1.286
C9 1.017 -0.817 -2.710
N10 0.955 -1.392 -3.713
H11 0.058 1.202 3.250
H12 1.631 2.165 3.123
H13 1.901 1.418 0.799
H14 -0.755 -0.046 1.436
H15 -0.865 -1.964 -1.558
H16 -3.147 -1.579 -0.875
H17 -2.643 -0.063 0.055

Forces:
C1 0.2 0.7 1.4
C2 2.8 -4.4 2.1
C3 22.8 15.7 15.9
C4 44.8 73.1 54.3
C5 163.5 -193.2 -183.8
C6 -192.5 49.7 64.3
C7 -5.4 -6.6 -12.1
O8 -4.0 -2.0 4.3
C9 -2.1 -1.2 1.9
N10 0.8 0.6 -0.7
H11 0.2 -0.1 0.1
H12 -0.6 0.6 -0.1
H13 -0.6 0.0 0.4
H14 -0.5 2.9 -0.2
H15 -12.1 60.5 47.5
H16 11.0 -2.9 -2.7
H17 -28.3 6.7 7.5

Work:
C1 0.0
C2 0.0
C3 0.0
C4 0.0
C5 47.7
C6 0.0
C7 0.0
O8 0.0
C9 0.0
N10 0.0
H11 0.0
H12 0.0
H13 0.0
H14 0.0
H15 0.0
H16 0.0
H17 0.0

Sum of the work: 47.7 kcal/mol. Energy above the relaxed shape: 58.1 kcal/mol

CO[C@H](N)CCF:

Positions:
C1 -1.547 1.517 -0.532
O2 -0.263 0.974 -0.321
C3 -0.283 -0.261 0.390
N4 -0.417 -0.258 1.733
C5 1.130 -0.803 0.320
C6 1.619 -0.933 -1.101
F7 2.872 -1.537 -1.101
H8 -2.202 0.795 -1.030
H9 -2.016 1.835 0.403
H10 -1.427 2.385 -1.172
H11 -0.977 -0.936 -0.124
H12 -1.674 0.100 1.842
H13 -0.139 0.490 2.268
H14 1.794 -0.138 0.876
H15 1.151 -1.780 0.802
H16 0.954 -1.564 -1.692
H17 1.717 0.035 -1.585

Relaxed positions:
C1 -1.547 1.517 -0.532
O2 -0.263 0.974 -0.321
C3 -0.283 -0.261 0.390
N4 -0.707 -0.176 1.758
C5 1.130 -0.803 0.320
C6 1.619 -0.933 -1.101
F7 2.872 -1.537 -1.101
H8 -2.202 0.795 -1.030
H9 -2.016 1.835 0.403
H10 -1.427 2.385 -1.172
H11 -0.977 -0.936 -0.124
H12 -1.674 0.100 1.842
H13 -0.139 0.490 2.268
H14 1.794 -0.138 0.876
H15 1.151 -1.780 0.802
H16 0.954 -1.564 -1.692
H17 1.717 0.035 -1.585

Forces:
C1 -1.2 0.1 0.6
O2 -5.4 1.1 3.4
C3 66.2 -3.2 -63.5
N4 -216.8 -6.1 66.0
C5 18.0 -8.7 -34.2
C6 4.4 -1.0 1.0
F7 1.5 -0.7 -1.6
H8 -0.1 0.1 0.1
H9 -0.7 0.5 0.1
H10 -0.1 0.2 0.0
H11 -2.7 1.2 8.7
H12 94.5 -37.4 3.4
H13 44.8 52.3 18.3
H14 -1.8 0.4 -0.6
H15 -0.3 1.1 -1.5
H16 -0.2 -0.1 -0.1
H17 0.0 0.2 -0.2

Work:
C1 0.0
O2 0.0
C3 0.0
N4 32.0
C5 0.0
C6 0.0
F7 0.0
H8 0.0
H9 0.0
H10 0.0
H11 0.0
H12 0.0
H13 0.0
H14 0.0
H15 0.0
H16 0.0
H17 0.0

Sum of the work: 32.0 kcal/mol. Energy above the relaxed shape: 41.9 kcal/mol

C=C(C(=O)OC)[C@H]1CO1:

Positions:
C1 -0.234 -1.306 -1.303
C2 -0.184 -0.064 -0.645
C3 -0.278 -0.049 0.836
O4 -0.193 0.963 1.491
O5 -0.466 -1.262 1.372
C6 -0.549 -1.267 2.801
C7 -0.040 1.277 -1.267
C8 1.211 1.677 -1.916
O9 0.070 1.292 -2.687
H10 -0.320 -2.149 -0.877
H11 -0.155 -1.143 -2.438
H12 -1.361 -0.627 3.135
H13 0.383 -0.913 3.234
H14 -0.733 -2.299 3.077
H15 -0.663 2.057 -0.850
H16 1.470 2.726 -1.974
H17 2.031 0.970 -1.936

Relaxed positions:
C1 -0.222 -1.190 -1.361
C2 -0.184 -0.064 -0.645
C3 -0.278 -0.049 0.836
O4 -0.193 0.963 1.491
O5 -0.466 -1.262 1.372
C6 -0.549 -1.267 2.801
C7 -0.040 1.277 -1.267
C8 1.211 1.677 -1.916
O9 0.070 1.292 -2.687
H10 -0.320 -2.149 -0.877
H11 -0.155 -1.143 -2.438
H12 -1.361 -0.627 3.135
H13 0.383 -0.913 3.234
H14 -0.733 -2.299 3.077
H15 -0.663 2.057 -0.850
H16 1.470 2.726 -1.974
H17 2.031 0.970 -1.936

Forces:
C1 23.1 234.1 -101.0
C2 -5.3 -73.4 -7.8
C3 0.5 5.4 -2.0
O4 0.0 1.7 2.9
O5 -0.2 -1.2 1.5
C6 0.2 0.3 -0.1
C7 -1.4 -8.8 -4.7
C8 1.2 -1.1 -0.9
O9 0.4 0.2 -0.8
H10 -13.9 -135.8 70.7
H11 -3.9 -20.2 41.0
H12 0.0 -0.2 -0.1
H13 -0.1 0.1 -0.1
H14 -0.1 -0.1 0.0
H15 0.0 -1.2 0.8
H16 -0.2 0.0 0.4
H17 -0.4 0.3 0.1

Work:
C1 16.6
C2 0.0
C3 0.0
O4 0.0
O5 0.0
C6 0.0
C7 0.0
C8 0.0
O9 0.0
H10 0.0
H11 0.0
H12 0.0
H13 0.0
H14 0.0
H15 0.0
H16 0.0
H17 0.0

Sum of the work: 16.6 kcal/mol. Energy above the relaxed shape: 15.4 kcal/mol

N[C@H]1C[C@@H]1F:

Positions:
N1 1.342 -0.746 -0.296
C2 -0.039 -0.519 0.023
C3 -0.271 0.710 0.793
C4 -0.674 0.675 -0.592
F5 -1.994 0.578 -0.940
H6 1.813 -1.219 0.463
H7 1.433 -1.323 -1.121
H8 -0.706 -1.361 0.170
H9 0.474 1.316 1.177
H10 -1.188 0.623 1.540
H11 -0.106 1.275 -1.285

Relaxed positions:
N1 1.342 -0.746 -0.296
C2 -0.039 -0.519 0.023
C3 -0.355 0.702 0.861
C4 -0.674 0.675 -0.592
F5 -1.994 0.578 -0.940
H6 1.813 -1.219 0.463
H7 1.433 -1.323 -1.121
H8 -0.706 -1.361 0.170
H9 0.474 1.316 1.177
H10 -1.188 0.623 1.540
H11 -0.106 1.275 -1.285

Forces:
N1 1.4 -4.7 -7.2
C2 18.0 -13.7 -13.4
C3 -107.1 -14.7 81.5
C4 6.1 4.7 -35.0
F5 1.0 3.3 6.8
H6 -0.6 0.5 -0.2
H7 1.5 -1.2 -0.5
H8 0.0 1.8 4.0
H9 34.6 21.6 5.8
H10 46.2 5.7 -36.4
H11 -1.0 -3.4 -5.2

Work:
N1 0.0
C2 0.0
C3 7.3
C4 0.0
F5 0.0
H6 0.0
H7 0.0
H8 0.0
H9 0.0
H10 0.0
H11 0.0

Sum of the work: 7.3 kcal/mol. Energy above the relaxed shape: 7.7 kcal/mol

O=C1OC[C@H](CCl)[C@@H]1CO:

Positions:
O1 1.023 -1.099 -2.179
C2 0.151 -0.864 -1.485
O3 -0.627 0.332 -1.980
C4 -1.440 0.728 -0.958
C5 -0.815 0.338 0.486
C6 0.122 1.634 0.828
Cl7 -0.810 2.714 1.195
C8 -0.159 -0.945 -0.108
C9 1.027 -1.385 0.815
O10 2.143 -0.537 0.559
H11 -2.492 0.416 -1.058
H12 -1.725 1.732 -1.091
H13 -1.705 0.178 1.224
H14 0.875 1.708 0.015
H15 0.802 1.114 1.650
H16 -0.959 -1.751 -0.039
H17 0.934 -1.288 1.764
H18 1.242 -2.441 0.469
H19 2.460 -0.810 -0.383

Relaxed positions:
O1 1.039 -1.225 -2.109
C2 0.179 -0.685 -1.470
O3 -0.616 0.277 -1.975
C4 -1.525 0.744 -0.955
C5 -0.862 0.390 0.376
C6 0.105 1.472 0.828
Cl7 -0.805 2.943 1.287
C8 -0.164 -0.919 -0.011
C9 1.054 -1.385 0.772
O10 2.188 -0.574 0.541
H11 -2.478 0.231 -1.082
H12 -1.661 1.811 -1.101
H13 -1.607 0.236 1.154
H14 0.799 1.756 0.042
H15 0.674 1.171 1.699
H16 -0.914 -1.717 0.005
H17 0.848 -1.340 1.841
H18 1.262 -2.425 0.514
H19 2.484 -0.761 -0.356

Forces:
O1 91.8 -75.3 -56.8
C2 -64.0 157.6 -16.5
O3 19.2 -55.6 8.4
C4 -63.4 6.6 42.4
C5 -28.5 23.9 -92.0
C6 189.2 -311.5 -32.4
Cl7 -164.5 234.2 77.0
C8 -31.2 -51.9 141.5
C9 31.3 -36.2 -190.7
O10 25.2 -24.3 -68.3
H11 4.6 -34.1 1.5
H12 21.3 45.4 3.4
H13 47.8 4.8 -23.9
H14 -18.4 11.8 3.5
H15 -25.9 41.9 -21.0
H16 16.1 16.4 3.4
H17 -39.0 4.6 140.8
H18 3.0 19.2 22.0
H19 -14.6 22.4 57.6

Work:
O1 3.5
C2 13.1
O3 1.7
C4 2.8
C5 6.4
C6 23.6
Cl7 29.9
C8 6.3
C9 4.5
O10 1.6
H11 3.2
H12 2.5
H13 3.3
H14 1.0
H15 2.3
H16 0.7
H17 7.0
H18 0.7
H19 1.2

Sum of the work: 115.2 kcal/mol. Energy above the relaxed shape: 108.8 kcal/mol

C=CCN=C=S:

Positions:
C1 -1.455 1.083 0.368
C2 -0.886 0.507 -0.731
C3 0.334 -0.351 -0.762
N4 0.932 -0.526 0.515
C5 1.749 -1.038 1.186
S6 2.868 -1.619 2.143
H7 -2.344 1.649 0.294
H8 -0.983 0.865 1.331
H9 -1.309 0.665 -1.723
H10 0.129 -1.324 -1.187
H11 1.051 0.127 -1.399

Relaxed positions:
C1 -1.435 1.042 0.349
C2 -0.903 0.505 -0.745
C3 0.329 -0.347 -0.766
N4 0.889 -0.531 0.538
C5 1.757 -1.024 1.184
S6 2.858 -1.629 2.140
H7 -2.328 1.647 0.290
H8 -0.989 0.887 1.321
H9 -1.358 0.666 -1.714
H10 0.096 -1.327 -1.187
H11 1.085 0.109 -1.410

Forces:
C1 46.3 -42.7 -25.3
C2 -28.0 19.5 20.3
C3 -4.6 5.8 9.5
N4 -17.9 7.4 -6.0
C5 22.9 -7.3 13.6
S6 -2.6 -1.6 0.6
H7 -13.4 12.0 0.4
H8 -9.2 7.5 -5.1
H9 -0.9 0.6 5.6
H10 -5.0 -6.6 -3.0
H11 12.4 5.4 -10.5

Work:
C1 1.6
C2 0.1
C3 0.0
N4 0.3
C5 0.0
S6 0.0
H7 -0.1
H8 0.1
H9 0.0
H10 0.1
H11 0.2

Sum of the work: 2.4 kcal/mol. Energy above the relaxed shape: 2.4 kcal/mol

CC#Cc1cc(F)n[nH]1:

Positions:
C1 -0.822 2.889 1.566
C2 -0.412 1.530 0.874
C3 -0.118 0.510 0.233
C4 0.173 -0.633 -0.414
C5 0.480 -1.959 0.076
C6 0.744 -2.679 -1.039
F7 1.050 -3.995 -1.166
N8 0.650 -1.963 -2.189
N9 0.258 -0.768 -1.761
H10 -1.295 3.491 0.766
H11 0.065 3.257 1.935
H12 -1.501 2.545 2.350
H13 0.408 -2.298 1.085
H14 0.167 -0.008 -2.415

Relaxed positions:
C1 -0.793 2.793 1.524
C2 -0.440 1.559 0.833
C3 -0.149 0.530 0.271
C4 0.192 -0.673 -0.395
C5 0.459 -1.942 0.086
C6 0.727 -2.673 -1.077
F7 1.041 -3.955 -1.135
N8 0.648 -1.971 -2.186
N9 0.317 -0.744 -1.743
H10 -1.291 3.481 0.844
H11 0.097 3.282 1.917
H12 -1.465 2.586 2.354
H13 0.458 -2.277 1.107
H14 0.198 0.002 -2.401

Forces:
C1 -27.8 -92.1 -56.4
C2 -0.2 0.4 -16.3
C3 -33.5 107.9 65.4
C4 24.6 -106.1 -22.7
C5 -16.5 45.8 18.2
C6 8.0 -20.9 -67.9
F7 -5.7 31.6 10.2
N8 -2.1 -24.9 19.7
N9 6.5 17.8 5.0
H10 5.8 -3.2 19.9
H11 37.5 30.4 21.0
H12 -0.6 16.6 -1.8
H13 3.1 0.4 6.5
H14 0.9 -3.6 -0.8

Work:
C1 5.2
C2 0.3
C3 2.8
C4 2.1
C5 0.7
C6 1.2
F7 0.8
N8 0.1
N9 0.5
H10 0.8
H11 0.8
H12 0.3
H13 0.2
H14 0.0

Sum of the work: 15.8 kcal/mol. Energy above the relaxed shape: 16.2 kcal/mol